# Calculated enthalpies of homolysis of CC(=O)c1ccc(C)cc1 (gas phase, 298.15 K, ±0.02 eV)

bond  radicals formed              enthalpy of homolysis (eV)
C-C   [CH3] + Cc1ccc([C]=O)cc1     3.673
C-H   [CH2]c1ccc(C(C)=O)cc1 + [H]  3.854
C-H   [CH2]C(=O)c1ccc(C)cc1 + [H]  4.194
C-C   C[C]=O + Cc1cc[c]cc1         4.271
C-C   CC(=O)c1cc[c]cc1 + [CH3]     4.498
C-H   CC(=O)c1[c]cc(C)cc1 + [H]    4.842
C-H   CC(=O)c1c[c]c(C)cc1 + [H]    4.882